Calculated positions (nm) and forces (kJ/mol/nm, ±9), distorted molecules. Atoms in the order of the SMILES, hydrogens last

C=C[C@@H]([SiH3])C[C@@H](C=C)[C@H]1CO1:

Energy above the relaxed shape: 1117.0 kJ/mol

C1: at (0.0549, 0.3009, 0.2178); force (-1866, -9, -5288)
C2: at (-0.0005, 0.2451, 0.1006); force (1492, 2799, 2518)
C3: at (-0.0460, 0.1080, 0.0909); force (4623, -3446, -2273)
Si4: at (-0.2181, 0.0793, 0.0700); force (-3663, 1360, 1875)
C5: at (0.0354, 0.0429, -0.0470); force (-4032, 4071, -1704)
C6: at (0.0189, -0.1048, -0.0819); force (-1380, 5704, 9902)
C7: at (0.0582, -0.1223, -0.1987); force (9192, -5206, -18407)
C8: at (0.1306, -0.0531, -0.3035); force (-2969, -2385, 3645)
C9: at (0.0972, -0.1720, 0.0241); force (-10921, -5071, 170)
C10: at (-0.0086, -0.2287, 0.1344); force (34200, -817, -6251)
O11: at (0.0465, -0.3123, 0.0044); force (422, 1796, 2626)
H12: at (0.0817, 0.4050, 0.2204); force (215, -30, 215)
H13: at (0.0848, 0.2284, 0.2811); force (695, -1545, 2804)
H14: at (-0.0055, 0.3085, 0.0110); force (-510, -226, 371)
H15: at (0.0075, 0.0310, 0.1532); force (-967, 1271, 758)
H16: at (-0.2811, 0.1558, -0.0409); force (357, -82, -20)
H17: at (-0.2663, -0.0571, 0.0598); force (208, -576, -97)
H18: at (-0.2887, 0.1398, 0.2048); force (721, -754, -1528)
H19: at (0.1300, 0.0908, -0.0537); force (1464, -538, 666)
H20: at (-0.0087, 0.1083, -0.1373); force (267, -1381, 1483)
H21: at (-0.0798, -0.1234, -0.1119); force (-2606, -840, 1958)
H22: at (0.0682, -0.2528, -0.2515); force (-944, 3385, 2057)
H23: at (0.1461, 0.0471, -0.2973); force (468, 2882, 541)
H24: at (0.1464, -0.0858, -0.4026); force (73, -1201, -488)
H25: at (0.1912, -0.1467, 0.0202); force (5008, 807, 909)
H26: at (0.0603, -0.2882, 0.2134); force (-1814, 1793, -1274)
H27: at (-0.0834, -0.2376, 0.1512); force (-27734, -1763, 4836)

NC(=O)[C@@H](O)/C=C/CCl:

Energy above the relaxed shape: 338.7 kJ/mol

N1: at (0.1174, 0.1733, -0.0621); force (10320, 1463, -196)
C2: at (0.1912, 0.0606, -0.0543); force (-3544, -2774, 627)
O3: at (0.3065, 0.0450, -0.0314); force (2760, 790, 107)
C4: at (0.1116, -0.0874, -0.0562); force (-8941, 12917, -1950)
O5: at (0.1829, -0.1752, -0.0240); force (8794, -8625, 2965)
C6: at (-0.0100, -0.0542, 0.0403); force (-645, -1092, -809)
C7: at (-0.1388, -0.0427, -0.0118); force (2713, -309, 8816)
C8: at (-0.2529, -0.0356, 0.0913); force (-1970, 1373, -8609)
Cl9: at (-0.3239, 0.1390, 0.0738); force (74, -990, 157)
H10: at (0.1802, 0.2589, -0.0524); force (-1769, -1367, -228)
H11: at (0.0286, 0.1779, -0.0600); force (-7300, 204, 182)
H12: at (0.0679, -0.0753, -0.1548); force (-198, -1031, -912)
H13: at (0.2767, -0.1382, -0.0191); force (-829, -470, 56)
H14: at (0.0189, -0.0547, 0.1522); force (-877, 77, -1761)
H15: at (-0.1598, -0.0483, -0.1059); force (-1116, -337, -5273)
H16: at (-0.3344, -0.1066, 0.0673); force (350, 615, 5)
H17: at (-0.2318, -0.0405, 0.1829); force (2178, -444, 6826)

FC(F)(F)O[C@@H](Cl)CS:

Energy above the relaxed shape: 17.7 kJ/mol

F1: at (-0.2593, -0.0007, -0.0347); force (-151, -522, 86)
C2: at (-0.1565, -0.0888, -0.0445); force (-2287, 390, 51)
F3: at (-0.1240, -0.0849, -0.1716); force (717, -350, -658)
F4: at (-0.1996, -0.2109, -0.0137); force (188, 487, -157)
O5: at (-0.0623, -0.0550, 0.0401); force (1584, -42, 541)
C6: at (-0.0017, 0.0722, 0.0210); force (-816, -54, 343)
Cl7: at (-0.0805, 0.1893, 0.1316); force (94, -30, -118)
C8: at (0.1420, 0.0603, 0.0562); force (1099, 1839, -754)
S9: at (0.2362, -0.0328, -0.0641); force (401, 169, -383)
H10: at (-0.0184, 0.1069, -0.0803); force (53, 49, -55)
H11: at (0.1876, 0.1644, 0.0489); force (-586, -1220, 262)
H12: at (0.1570, 0.0234, 0.1549); force (-51, -236, 719)
H13: at (0.1813, -0.1504, -0.0417); force (-244, -482, 122)

Cc1ccc(CN)cc1:

Energy above the relaxed shape: 872.4 kJ/mol

C1: at (0.1062, -0.2952, 0.1042); force (-10511, -1558, -254)
C2: at (0.0468, -0.1630, 0.0638); force (92, -9797, -10666)
C3: at (0.0433, -0.0716, 0.1388); force (-2902, 12979, 7018)
C4: at (-0.0241, 0.0512, 0.0859); force (5255, 1130, 15880)
C5: at (-0.0774, 0.0891, -0.0153); force (-617, 3, -6783)
C6: at (-0.0918, 0.2147, -0.0668); force (-6526, 7478, -317)
N7: at (0.0083, 0.3127, -0.1058); force (-5873, -6362, -11436)
C8: at (-0.0495, -0.0035, -0.1078); force (-1533, -5811, -7952)
C9: at (-0.0089, -0.1312, -0.0862); force (2598, -2932, 3842)
H10: at (0.1969, -0.3035, 0.0863); force (8102, -638, -1143)
H11: at (0.0508, -0.3825, 0.0369); force (1308, 1916, 1704)
H12: at (0.0718, -0.3103, 0.2089); force (797, -255, -640)
H13: at (0.0636, -0.0519, 0.2439); force (539, -977, -214)
H14: at (-0.0155, 0.1436, 0.1795); force (-338, -2325, -2367)
H15: at (-0.1871, 0.2115, -0.1575); force (2988, 162, 2224)
H16: at (-0.1484, 0.2723, 0.0157); force (411, -500, -899)
H17: at (0.0583, 0.2530, -0.2008); force (-1213, 2650, 3372)
H18: at (0.0729, 0.3371, -0.0539); force (7436, 2206, 6763)
H19: at (-0.0857, 0.0057, -0.2200); force (663, 422, 2056)
H20: at (0.0088, -0.2296, -0.1424); force (-677, 2211, -188)

CC(=O)C[C@@H](F)c1ccncc1:

Energy above the relaxed shape: 287.6 kJ/mol

C1: at (-0.1329, -0.1476, 0.2525); force (36, 16, 10)
C2: at (-0.1167, -0.1402, 0.1032); force (36, -108, -26)
O3: at (-0.0704, -0.2316, 0.0387); force (-62, 44, 43)
C4: at (-0.1637, -0.0122, 0.0372); force (42, 19, 17)
C5: at (-0.1089, 0.0070, -0.1030); force (118, -422, -52)
F6: at (-0.1853, 0.1065, -0.1637); force (210, -46, 55)
C7: at (0.0354, 0.0489, -0.1035); force (-4452, 5949, 270)
C8: at (0.1444, -0.0136, -0.1058); force (-3169, -15010, -856)
C9: at (0.2694, -0.0009, -0.1032); force (6190, 3319, 248)
N10: at (0.3046, 0.1276, -0.0961); force (1472, 1271, 95)
C11: at (0.2054, 0.2169, -0.0933); force (203, 198, 14)
C12: at (0.0707, 0.1833, -0.0966); force (-938, 1358, 54)
H13: at (-0.0592, -0.0819, 0.2990); force (-11, -6, 2)
H14: at (-0.1171, -0.2494, 0.2866); force (-5, 16, -8)
H15: at (-0.2314, -0.1120, 0.2825); force (-17, 1, 5)
H16: at (-0.1389, 0.0736, 0.0999); force (-3, 15, 3)
H17: at (-0.2728, -0.0170, 0.0317); force (11, 13, -17)
H18: at (-0.1220, -0.0842, -0.1609); force (51, -30, -13)
H19: at (0.1154, -0.1508, -0.1131); force (746, 3396, 155)
H20: at (0.3506, -0.0724, -0.1064); force (-488, -196, -11)
H21: at (0.2352, 0.3208, -0.0885); force (-21, -13, 0)
H22: at (-0.0050, 0.2604, -0.0956); force (50, 212, 16)

CP(C)CC(=O)O/N=C/c1ccc(C#N)cc1:

Energy above the relaxed shape: 623.3 kJ/mol

C1: at (-0.1318, -0.1365, -0.2933); force (5421, -3209, -9286)
P2: at (-0.1165, -0.0196, -0.4433); force (2183, 33, 2009)
C3: at (0.0691, -0.0668, -0.4782); force (-5717, 1529, -3200)
C4: at (-0.0707, 0.1434, -0.3322); force (-5812, -1760, -4384)
C5: at (0.0081, 0.1091, -0.2277); force (2362, 2531, 4539)
O6: at (0.1262, 0.1286, -0.2270); force (877, -1387, 180)
O7: at (-0.0666, 0.1075, -0.1044); force (389, -801, -1359)
N8: at (0.0115, 0.0722, 0.0066); force (2714, 277, -5002)
C9: at (-0.0600, 0.0676, 0.1027); force (-8514, 1066, 2911)
C10: at (-0.0235, 0.0316, 0.2292); force (6129, -1892, 4723)
C11: at (0.1312, 0.0125, 0.2581); force (-3535, 787, -4354)
C12: at (0.1824, -0.0047, 0.3785); force (-195, -1137, 2648)
C13: at (0.0977, -0.0234, 0.4886); force (-6478, 973, -1456)
C14: at (0.1337, -0.0555, 0.6161); force (2667, -783, 3886)
N15: at (0.1820, -0.0811, 0.7214); force (-1233, 427, -1923)
C16: at (-0.0639, -0.0110, 0.4735); force (8659, -151, -6859)
C17: at (-0.1062, 0.0101, 0.3386); force (-12, 690, 1727)
H18: at (-0.1377, -0.2465, -0.3493); force (-88, 2401, 1027)
H19: at (-0.2093, -0.1336, -0.2453); force (-7895, 811, 5296)
H20: at (-0.0437, -0.1513, -0.2456); force (2445, 231, 1895)
H21: at (0.1013, 0.0011, -0.5495); force (504, 1432, -1570)
H22: at (0.1237, -0.0499, -0.4017); force (3525, 93, 5266)
H23: at (0.0605, -0.1550, -0.5272); force (406, -2986, -742)
H24: at (-0.0329, 0.2081, -0.4071); force (555, 715, -100)
H25: at (-0.1788, 0.1610, -0.3098); force (1054, 493, 260)
H26: at (-0.1909, 0.0961, 0.1071); force (3587, -710, -837)
H27: at (0.1963, 0.0095, 0.1676); force (-635, 350, 835)
H28: at (0.2857, -0.0225, 0.3978); force (651, 112, -212)
H29: at (-0.1194, -0.0073, 0.5520); force (-3291, -128, 4503)
H30: at (-0.2110, 0.0276, 0.3293); force (-722, -8, -420)

CC(=O)N[C@@H]1NC(=O)[C@@H]1B(O)O:

Energy above the relaxed shape: 143.1 kJ/mol

C1: at (-0.1463, -0.0975, 0.2472); force (-2783, -30, 1854)
C2: at (-0.1051, -0.1083, 0.1092); force (-823, -1490, -2736)
O3: at (-0.1802, -0.1495, 0.0147); force (1371, 1274, 1893)
N4: at (0.0227, -0.0785, 0.0855); force (1424, 759, 1230)
C5: at (0.0764, -0.0824, -0.0449); force (1257, -1029, -1948)
N6: at (0.2154, -0.0353, -0.0549); force (1727, -3543, 3402)
C7: at (0.1962, 0.0612, -0.1391); force (-148, 3407, -2421)
O8: at (0.2679, 0.1424, -0.1950); force (-217, -672, 452)
C9: at (0.0494, 0.0367, -0.1399); force (-3102, -1229, -3149)
B10: at (-0.0619, 0.1476, -0.1141); force (4589, 3630, -844)
O11: at (-0.1793, 0.1317, -0.0661); force (-3991, -3128, 975)
O12: at (-0.0135, 0.2885, -0.1343); force (-3712, -3064, 1086)
H13: at (-0.2198, -0.0105, 0.2549); force (1089, -905, 91)
H14: at (-0.0668, -0.0915, 0.3217); force (-60, 260, -276)
H15: at (-0.2096, -0.1874, 0.2726); force (668, 831, -298)
H16: at (0.0841, -0.0377, 0.1589); force (-986, -509, -818)
H17: at (0.0696, -0.1865, -0.0915); force (-417, 1374, 680)
H18: at (0.3008, -0.0847, -0.0276); force (-381, 444, -196)
H19: at (0.0178, -0.0103, -0.2460); force (757, 1018, 1938)
H20: at (-0.2140, 0.0329, -0.0591); force (1223, 2600, -116)
H21: at (0.0744, 0.2836, -0.1596); force (2513, 1, -801)

CCC1=C[C@@H]1S:

Energy above the relaxed shape: 617.0 kJ/mol

C1: at (-0.0133, 0.1959, -0.1214); force (15368, -18498, 23748)
C2: at (-0.0565, 0.0538, -0.0732); force (-2678, 1104, -2328)
C3: at (-0.0001, -0.0160, 0.0422); force (-5126, 432, -5353)
C4: at (0.0709, -0.0202, 0.1382); force (3260, -2887, 4489)
C5: at (0.0018, -0.1566, 0.1157); force (-2949, 3845, 2070)
S6: at (0.0673, -0.2907, 0.0409); force (5048, -686, 973)
H7: at (0.0063, 0.2400, -0.0279); force (-1198, 1868, 1173)
H8: at (-0.0397, 0.2418, -0.1779); force (-9544, 15519, -20571)
H9: at (0.1160, 0.1745, -0.1049); force (-2742, 775, -2149)
H10: at (-0.0351, -0.0097, -0.1560); force (-200, -880, -727)
H11: at (-0.1685, 0.0662, -0.0719); force (786, -944, 517)
H12: at (0.1440, 0.0055, 0.2014); force (2275, 1381, 1882)
H13: at (-0.0805, -0.1759, 0.1961); force (1300, 326, -1672)
H14: at (-0.0329, -0.3310, -0.0146); force (-3601, -1355, -2054)